Heats of reaction (calculated, gas phase, 298.15 K, ±2 kJ/mol):

reaction                                                                        type                                reaction enthalpy (kJ/mol)  ΔG (kJ/mol)  log10 K
N#CCC1COOC1 + methane (C) → hydrogen cyanide (C#N) + CCC1COOC1                  exchange of groups with methane     37.5                        36.3         -6.4
N#CCC1COOC1 + methane (C) → acetonitrile (CC#N) + CC1COOC1                      exchange of groups with methane     3.8                         -1.0         0.2
N#CCC1COOC1 + chlorine (ClCl) → N#CCC1COOC1Cl + hydrogen chloride (Cl)          chlorination of a saturated carbon  -129.6                      -127.6       22.4
N#CCC1COOC1 + water (O) → NC(=O)CC1COOC1                                        addition of water to the C≡N bond   -76.7                       -31.1        5.5
NCS(=O)(=O)NCO → NCS(=O)(=O)NC=O + hydrogen ([H][H])                            loss of hydrogen from the alcohol   48.8                        10.8         -1.9
NCS(=O)(=O)NCO + chlorine (ClCl) → NC(Cl)S(=O)(=O)NCO + hydrogen chloride (Cl)  chlorination of a saturated carbon  -118.0                      -112.5       19.7
NCS(=O)(=O)NCO + chlorine (ClCl) → NCS(=O)(=O)NC(O)Cl + hydrogen chloride (Cl)  chlorination of a saturated carbon  -118.8                      -117.5       20.6